**Reaction enthalpies from bond strengths (calculated, isolated molecules, 298.15 K, bond dissociation enthalpies in kJ/mol, ±2 kJ/mol)**

COCOC(=O)CO + ClCl -> Cl + COC(Cl)OC(=O)CO: ΔH -128.4 kJ/mol
  broken: H-C in COCOC(=O)CO 412.3, Cl-Cl in ClCl 242.0
  formed: H-Cl in Cl 431.1, C-Cl in COC(Cl)OC(=O)CO 351.6